Bond dissociation enthalpy by substituent (computed, isolated molecules, 298.15 K, machine-learned potential, ±2 kJ/mol)

substituent     molecule                  product                           bond dissociation enthalpy (kJ/mol)
H               COC(C)(O)C(F)F            COC(C)([O])C(F)F + [H]            456.6
acetamido       COC(O)(CNC(C)=O)C(F)F     COC([O])(CNC(C)=O)C(F)F + [H]     457.7
cyanomethyl     COC(O)(CCC#N)C(F)F        COC([O])(CCC#N)C(F)F + [H]        465.2
carboxy         COC(O)(CC(=O)O)C(F)F      COC([O])(CC(=O)O)C(F)F + [H]      466.3
formyl          COC(O)(CC=O)C(F)F         COC([O])(CC=O)C(F)F + [H]         469.4
methylsulfonyl  COC(O)(CS(C)(=O)=O)C(F)F  COC([O])(CS(C)(=O)=O)C(F)F + [H]  475.6